Calculated positions (Å) and forces (eV/Å, ±0.009), distorted molecules. Atoms in the order of the SMILES, hydrogens last

# CNC(=O)[C@@H](N)CF

Energy above the relaxed shape: 4.354 eV

atom,x (Å),y (Å),z (Å),Fx (eV/Å),Fy (eV/Å),Fz (eV/Å)
C1,1.837,-1.824,0.653,4.535,4.875,-1.083
N2,1.055,-0.599,0.207,3.335,-11.673,4.244
C3,-0.057,-0.457,0.652,-12.448,0.197,5.399
O4,-0.823,-1.251,1.424,3.746,2.554,-3.059
C5,-0.763,0.877,0.237,2.097,-3.438,-6.871
N6,0.246,1.673,-0.422,-0.341,7.501,0.723
C7,-1.766,0.528,-0.946,1.912,-6.076,0.855
F8,-2.479,1.447,-1.481,-2.167,4.612,-0.914
H9,1.147,-2.513,0.794,-2.673,-3.564,0.597
H10,2.643,-1.998,-0.122,-1.348,-0.272,0.630
H11,2.449,-1.602,1.585,-1.213,-0.177,-0.878
H12,1.466,0.023,-0.213,5.248,8.404,-5.793
H13,-1.370,1.163,0.932,-2.780,2.479,4.689
H14,-0.274,2.564,-1.123,1.631,-3.590,2.511
H15,0.605,2.407,0.380,-0.599,-2.210,-2.398
H16,-2.503,-0.235,-0.547,1.113,0.431,-0.288
H17,-1.220,0.098,-1.857,-0.047,-0.049,1.634

# CC(C)C[C@@H](C#N)C=O

Energy above the relaxed shape: 0.289 eV

atom,x (Å),y (Å),z (Å),Fx (eV/Å),Fy (eV/Å),Fz (eV/Å)
C1,0.418,1.039,2.084,-1.657,-1.943,0.976
C2,0.485,0.721,0.608,-0.872,0.192,-0.360
C3,-0.097,1.903,-0.196,2.351,-0.081,-0.858
C4,-0.300,-0.574,0.324,-0.110,0.268,-0.153
C5,-0.221,-1.079,-1.139,-0.171,2.985,0.291
C6,1.147,-1.242,-1.605,0.135,-0.125,-0.017
N7,2.238,-1.441,-1.929,0.052,0.062,-0.057
C8,-1.018,-2.277,-1.390,-0.535,-1.369,-0.663
O9,-1.840,-2.704,-0.628,-0.331,-0.123,0.326
H10,0.950,1.899,2.348,1.011,1.309,0.235
H11,0.794,0.182,2.723,-0.449,0.925,-0.723
H12,-0.648,1.245,2.375,0.835,-0.333,-0.144
H13,1.534,0.588,0.364,0.155,-0.098,-0.350
H14,0.484,2.812,0.051,-0.541,-0.294,0.018
H15,-1.133,2.055,-0.034,-1.010,0.143,0.353
H16,0.076,1.771,-1.288,-0.225,-0.031,0.589
H17,0.081,-1.351,0.974,-0.027,-0.317,0.183
H18,-1.376,-0.426,0.562,0.668,-0.116,-0.092
H19,-0.717,-0.257,-1.768,0.727,-1.030,0.469
H20,-0.837,-2.770,-2.360,-0.004,-0.023,-0.025